**Computed bonds broken and formed (gas phase, 298.15 K, bond dissociation enthalpies in kcal/mol, ±0.5 kcal/mol)**

CC(C)C1COC(N)C1 + chlorine (ClCl) → hydrogen chloride (Cl) + CC(C)(Cl)C1COC(N)C1
Broken: H-C in CC(C)C1COC(N)C1 97.7, Cl-Cl in chlorine (ClCl) 57.8
Formed: H-Cl in hydrogen chloride (Cl) 103.0, C-Cl in CC(C)(Cl)C1COC(N)C1 85.3
ΔH = 155.5 - 188.3 = -32.8 kcal/mol